Calculated positions (Å), a relaxed molecule. Atoms in the order of the SMILES, hydrogens last

O=C(O)[SiH2]OCOC(F)(F)F:

Bonds of each atom but hydrogen, with their lengths:
O1: C2 1.21
C2: O1 1.21, O3 1.35, Si4 1.91
O3: C2 1.35, H12 0.97
Si4: C2 1.91, O5 1.63, H13 1.47, H14 1.46
O5: Si4 1.63, C6 1.39
C6: O5 1.39, O7 1.42, H15 1.09, H16 1.09
O7: C6 1.42, C8 1.35
C8: O7 1.35, F9 1.34, F10 1.32, F11 1.34
F9: C8 1.34
F10: C8 1.32
F11: C8 1.34

Angles: O1–C2–O3 122°, O1–C2–Si4 124°, O3–C2–Si4 114°, C2–Si4–O5 108°, Si4–O5–C6 126°, O5–C6–O7 111°, C6–O7–C8 116°, O7–C8–F9 113°, O7–C8–F10 108°, O7–C8–F11 112°, F9–C8–F10 108°, F9–C8–F11 107°, F10–C8–F11 109°

O1: at (-2.09, 0.98, -1.16)
C2: at (-1.04, 1.53, -1.39)
O3: at (-0.97, 2.83, -1.75)
Si4: at (0.66, 0.67, -1.29)
O5: at (0.40, -0.89, -0.88)
C6: at (-0.41, -1.34, 0.16)
O7: at (-0.16, -0.62, 1.36)
C8: at (0.84, -1.09, 2.14)
F9: at (2.02, -1.11, 1.51)
F10: at (0.95, -0.30, 3.19)
F11: at (0.60, -2.34, 2.56)
H12: at (-1.88, 3.17, -1.77)
H13: at (1.48, 1.39, -0.30)
H14: at (1.29, 0.66, -2.61)
H15: at (-0.22, -2.40, 0.31)
H16: at (-1.46, -1.14, -0.06)